**Bonds broken and formed, computed (isolated molecules, 298.15 K, bond dissociation enthalpies in kJ/mol, from a machine-learned potential, ±3 kJ/mol)**

CC1(N(CC(=O)O)c2c(C(F)F)cnnc2S)CCOCC(F)C1 + CCl (chloromethane) → CCN(c1c(C(F)F)cnnc1S)C1(C)CCOCC(F)C1 + O=C(O)Cl
Broken: C-C in CC1(N(CC(=O)O)c2c(C(F)F)cnnc2S)CCOCC(F)C1 345, C-Cl in CCl (chloromethane) 350
Formed: C-C in CCN(c1c(C(F)F)cnnc1S)C1(C)CCOCC(F)C1 334, C-Cl in O=C(O)Cl 352
ΔH = 695 - 686 = 9 kJ/mol